Calculated positions (Å), relaxed molecules. Atoms in no particular order

{"atoms": ["C", "H", "C", "C", "H", "C", "H", "H", "H", "H", "H", "O", "N", "C", "H", "H", "H", "O", "C", "C", "C", "H", "C", "O"],
 "positions": [[-0.484, 0.933, 1.304], [2.306, -4.41, -0.754], [1.619, -3.726, -1.222], [-0.908, 3.367, 0.829], [-1.624, 1.713, -0.336], [1.082, -2.63, -0.679], [0.411, -2.051, -1.298], [-0.366, -0.311, -0.373], [-1.474, 4.22, -1.039], [-0.148, 1.12, 2.318], [2.038, -2.838, 1.248], [0.514, -3.419, -3.225], [1.301, -4.102, -2.585], [-0.04, -0.148, 0.647], [-2.73, 4.299, 0.184], [1.154, -0.89, 2.277], [-2.381, 1.916, 1.226], [1.862, -5.108, -3.006], [1.369, -2.212, 0.672], [0.863, -1.103, 1.255], [-1.412, 1.937, 0.712], [-1.323, 5.391, 0.289], [-1.657, 4.394, 0.022], [0.029, 3.657, 1.536]]}

Bonds of each atom but hydrogen, with their lengths:
C1: H10 1.084, C14 1.341, C21 1.490
C3: H2 1.076, C6 1.336, N13 1.449
C4: C21 1.521, C23 1.506, O24 1.209
C6: C3 1.336, H7 1.081, C19 1.443
O12: N13 1.223
N13: C3 1.449, O12 1.223, O18 1.226
C14: C1 1.341, H8 1.083, C20 1.448
O18: N13 1.226
C19: C6 1.443, H11 1.082, C20 1.351
C20: C14 1.448, H16 1.084, C19 1.351
C21: C1 1.490, C4 1.521, H5 1.092, H17 1.097
C23: C4 1.506, H9 1.091, H15 1.089, H22 1.085
O24: C4 1.209

Double bonds: C1=C14, C3=C6, C4=O24, N13=O18, C19=C20

C1=C14 E: C21 and C20 on opposite sides
C20=C19 Z: C14 and C6 on the same side
C6=C3 E: C19 and N13 on opposite sides

SMILES: CC(=O)C/C=C/C=C\C=C\[N+](=O)[O-]

Atoms in the order of the SMILES: C23, C4, O24, C21, C1, C14, C20, C19, C6, C3, N13, O18, O12


{"atoms": ["N", "O", "H", "H", "C", "H", "C", "H", "H", "H", "H", "H", "H", "C", "C", "H", "C", "H", "C", "C", "H", "H", "N", "O", "C", "C", "C", "C", "H"],
 "positions": [[-1.876, -2.887, -0.81], [0.484, 2.482, 1.38], [-2.086, -0.574, -2.087], [3.259, -1.878, 0.176], [-1.327, -1.479, 1.087], [-1.745, -2.943, -1.805], [-1.644, 0.783, -0.485], [2.364, -2.508, -1.21], [-1.411, -3.639, -0.33], [-1.761, 1.659, -1.108], [-0.882, -0.121, 2.677], [2.021, 2.118, -1.577], [0.805, 3.801, -0.221], [-1.821, -0.476, -1.043], [-0.94, 2.274, 1.42], [1.492, -1.956, 0.244], [-1.654, -1.624, -0.265], [-1.204, 2.342, 2.474], [2.303, -0.397, -1.017], [-1.148, -0.216, 1.632], [-1.441, 3.078, 0.876], [-1.222, -2.359, 1.708], [1.769, 0.564, -0.204], [2.737, -0.15, -2.126], [-1.295, 0.934, 0.855], [1.596, 1.878, -0.616], [0.953, 2.784, 0.122], [2.345, -1.776, -0.409], [1.331, 0.292, 0.66]]}

Bonds of each atom but hydrogen, with their lengths:
N1: H6 1.005, H9 1.006, C17 1.393
O2: C15 1.440, C27 1.376
C5: C17 1.399, C20 1.387, H22 1.082
C7: H10 1.081, C14 1.388, C25 1.393
C14: H3 1.082, C7 1.388, C17 1.397
C15: O2 1.440, H18 1.089, H21 1.092, C25 1.497
C17: N1 1.393, C5 1.399, C14 1.397
C19: N23 1.367, O24 1.216, C28 1.508
C20: C5 1.387, H11 1.082, C25 1.396
N23: C19 1.367, C26 1.388, H29 1.006
O24: C19 1.216
C25: C7 1.393, C15 1.497, C20 1.396
C26: H12 1.078, N23 1.388, C27 1.334
C27: O2 1.376, H13 1.083, C26 1.334
C28: H4 1.090, H8 1.085, H16 1.089, C19 1.508

Double bonds: C19=O24, C26=C27
Aromatic bonds: C5:C17, C5:C20, C7:C14, C7:C25, C14:C17, C20:C25

C26=C27 Z: N23 and O2 on the same side

SMILES: CC(=O)N/C=C\OCc1ccc(N)cc1

Atoms in the order of the SMILES: C28, C19, O24, N23, C26, C27, O2, C15, C25, C20, C5, C17, N1, C14, C7


{"atoms": ["N", "H", "C", "O", "F", "C", "H", "F", "C", "H", "H", "H", "F", "O", "N", "F", "C", "H"],
 "positions": [[-1.683, 2.896, 0.31], [0.946, -1.29, 1.592], [0.888, -0.816, 0.617], [0.631, 1.422, -0.991], [2.131, -3.285, 0.662], [-0.32, 1.026, -0.361], [-1.885, 1.942, -1.495], [-2.67, 0.796, -0.044], [1.88, -2.634, -0.484], [-1.156, -0.397, 0.829], [-2.529, 3.431, 0.193], [-1.497, 2.735, 1.289], [1.667, -3.528, -1.429], [0.801, -1.848, -0.393], [-0.276, -0.017, 0.525], [2.989, -1.954, -0.784], [-1.676, 1.72, -0.453], [1.758, -0.197, 0.418]]}

Bonds of each atom but hydrogen, with their lengths:
N1: H11 1.008, H12 1.009, C17 1.402
C3: H2 1.086, O14 1.447, N15 1.415, H18 1.086
O4: C6 1.208
F5: C9 1.342
C6: O4 1.208, N15 1.369, C17 1.526
F8: C17 1.417
C9: F5 1.342, F13 1.318, O14 1.338, F16 1.335
F13: C9 1.318
O14: C3 1.447, C9 1.338
N15: C3 1.415, C6 1.369, H10 1.006
F16: C9 1.335
C17: N1 1.402, C6 1.526, H7 1.086, F8 1.417

Double bond: O4=C6

C17 [C@H]: H7, F8, C6 anticlockwise seen from N1

SMILES: N[C@H](F)C(=O)NCOC(F)(F)F

Atoms in the order of the SMILES: N1, C17, F8, C6, O4, N15, C3, O14, C9, F5, F16, F13


{"atoms": ["H", "O", "H", "C", "H", "C", "S", "C", "H", "H", "H", "O", "O", "H", "H", "H", "C", "N", "C", "O"],
 "positions": [[3.72, 0.356, 1.811], [2.295, -0.05, 0.447], [-2.645, 1.964, 1.099], [3.605, -0.315, 0.97], [4.358, -0.119, 0.211], [0.605, -0.512, -1.141], [-2.656, -0.06, -0.1], [-1.429, 0.556, -1.256], [-1.664, 1.603, -1.44], [0.305, -1.178, -1.952], [-1.606, -0.037, -2.16], [2.683, -1.624, -1.113], [-3.936, 0.244, -0.664], [-3.09, 0.542, 2.085], [3.678, -1.352, 1.287], [-1.373, 0.823, 1.655], [-2.405, 0.932, 1.335], [-0.115, 0.425, -0.682], [1.973, -0.792, -0.606], [-2.302, -1.412, 0.216]]}

Bonds of each atom but hydrogen, with their lengths:
O2: C4 1.435, C19 1.328
C4: H1 1.082, O2 1.435, H5 1.087, H15 1.087
C6: H10 1.091, N18 1.268, C19 1.495
S7: C8 1.795, O13 1.431, C17 1.762, O20 1.433
C8: S7 1.795, H9 1.089, H11 1.096, N18 1.440
O12: C19 1.206
O13: S7 1.431
C17: H3 1.086, S7 1.762, H14 1.088, H16 1.086
N18: C6 1.268, C8 1.440
C19: O2 1.328, C6 1.495, O12 1.206
O20: S7 1.433

Double bonds: C6=N18, S7=O13, S7=O20, O12=C19

C6=N18 E: C19 and C8 on opposite sides

SMILES: COC(=O)/C=N/CS(C)(=O)=O

Atoms in the order of the SMILES: C4, O2, C19, O12, C6, N18, C8, S7, C17, O20, O13


{"atoms": ["H", "C", "H", "C", "H", "O", "C", "C", "H", "H", "Si", "H", "H", "H", "C", "C", "H", "H", "H", "H", "O"],
 "positions": [[-1.062, -2.93, 0.725], [-0.397, -2.432, 0.026], [-0.135, 1.413, -2.539], [-1.128, -1.348, -0.711], [0.017, -3.15, -0.681], [-2.286, -1.072, -0.487], [-0.557, 0.91, -1.674], [0.129, 1.346, 1.795], [-0.47, 1.366, 2.695], [-1.621, 1.372, 0.552], [1.976, 1.255, 1.853], [2.404, 1.055, 3.252], [0.713, -0.818, -1.724], [2.615, 2.483, 1.339], [-0.538, 1.374, 0.638], [-0.351, -0.59, -1.777], [0.443, -1.985, 0.561], [-0.723, -0.936, -2.745], [2.463, 0.113, 1.05], [-1.622, 1.14, -1.606], [0.132, 1.435, -0.544]]}

Bonds of each atom but hydrogen, with their lengths:
C2: H1 1.086, C4 1.501, H5 1.089, H17 1.092
C4: C2 1.501, O6 1.211, C16 1.521
O6: C4 1.211
C7: H3 1.086, C16 1.518, H20 1.092, O21 1.424
C8: H9 1.081, Si11 1.850, C15 1.336
Si11: C8 1.850, H12 1.477, H14 1.477, H19 1.479
C15: C8 1.336, H10 1.086, O21 1.360
C16: C4 1.521, C7 1.518, H13 1.089, H18 1.093
O21: C7 1.424, C15 1.360

Double bonds: C4=O6, C8=C15

C15=C8 Z: O21 and Si11 on the same side

SMILES: CC(=O)CCO/C=C\[SiH3]

Atoms in the order of the SMILES: C2, C4, O6, C16, C7, O21, C15, C8, Si11


{"atoms": ["C", "C", "H", "H", "H", "C", "H", "O", "C", "C", "C", "H", "C", "C", "H", "C", "H", "H", "H", "H", "O", "C", "C"],
 "positions": [[-1.061, 0.084, 0.726], [-1.58, 1.258, 0.598], [0.824, 0.793, 2.664], [-0.775, 0.781, -1.711], [0.377, 0.657, -3.887], [1.208, -1.919, -1.137], [0.115, 2.392, 2.553], [-0.324, -0.948, 0.341], [-1.89, 0.473, 1.889], [0.615, -0.065, -3.119], [1.847, -1.984, -2.366], [2.055, -1.109, -4.317], [-0.038, 0.016, -1.89], [0.122, 1.476, 3.144], [1.418, -2.627, -0.349], [1.554, -1.056, -3.362], [-1.785, 2.171, 0.077], [-2.875, 0.034, 2.025], [0.446, 1.691, 4.156], [2.578, -2.761, -2.544], [-1.851, 0.694, 4.229], [0.274, -0.917, -0.913], [-1.257, 0.868, 3.187]]}

Bonds of each atom but hydrogen, with their lengths:
C1: C2 1.290, O8 1.325, C9 1.480
C2: C1 1.290, C9 1.542, H17 1.071
C6: C11 1.387, H15 1.080, C22 1.388
O8: C1 1.325, C22 1.390
C9: C1 1.480, C2 1.542, H18 1.087, C23 1.497
C10: H5 1.081, C13 1.394, C16 1.387
C11: C6 1.387, C16 1.392, H20 1.082
C13: H4 1.077, C10 1.394, C22 1.386
C14: H3 1.091, H7 1.090, H19 1.084, C23 1.508
C16: C10 1.387, C11 1.392, H12 1.080
O21: C23 1.212
C22: C6 1.388, O8 1.390, C13 1.386
C23: C9 1.497, C14 1.508, O21 1.212

Double bonds: C1=C2, O21=C23
Aromatic bonds: C6:C11, C6:C22, C10:C13, C10:C16, C11:C16, C13:C22

SMILES: CC(=O)[C@H]1C=C1Oc1ccccc1

Atoms in the order of the SMILES: C14, C23, O21, C9, C2, C1, O8, C22, C13, C10, C16, C11, C6